Geometry (computed, gas phase, Å, at the energy minimum)

C=C[C@H](Br)S/C=C/[S@](C)=O, C6H9BrOS2:

Rotational constants (GHz): 1.790, 0.252, 0.230

19
C=C[C@H](Br)S/C=C/[S@](C)=O
C -2.821 0.198 -1.122
C -1.824 0.702 -1.847
C -1.093 1.927 -1.441
Br -1.159 3.254 -2.866
S 0.678 1.640 -1.154
C 0.563 0.536 0.189
C 1.585 0.248 0.996
S 1.294 -0.907 2.312
C 2.393 -2.191 1.695
O -0.088 -1.414 2.143
H -3.322 -0.712 -1.418
H -3.158 0.682 -0.215
H -1.476 0.218 -2.751
H -1.538 2.402 -0.572
H -0.382 0.023 0.344
H 2.563 0.710 0.953
H 2.347 -3.015 2.402
H 2.032 -2.500 0.716
H 3.407 -1.800 1.637

C=C[C@H](Br)S/C=C/[S@@](C)=O, C6H9BrOS2:

Rotational constants (GHz): 1.748, 0.253, 0.230

19
C=C[C@H](Br)S/C=C/[S@@](C)=O
C 0.950 -2.994 -0.273
C 0.663 -2.387 -1.424
C -0.673 -1.807 -1.698
Br -1.418 -2.560 -3.333
S -0.627 -0.013 -1.977
C -0.101 0.476 -0.391
C 0.288 1.711 -0.073
S 0.789 1.999 1.606
C -0.517 3.169 2.003
O 0.494 0.758 2.359
H 1.939 -3.381 -0.078
H 0.206 -3.114 0.502
H 1.408 -2.256 -2.199
H -1.388 -2.036 -0.912
H -0.117 -0.271 0.397
H 0.384 2.535 -0.768
H -1.473 2.665 1.882
H -0.368 3.476 3.036
H -0.439 4.031 1.342

C=C[C@H](Br)S/C=C\[S@](C)=O, C6H9BrOS2:

Rotational constants (GHz): 1.542, 0.296, 0.272

19
C=C[C@H](Br)S/C=C\[S@](C)=O
C 2.210 0.198 2.803
C 2.414 0.013 1.502
C 2.207 1.007 0.403
Br 1.701 2.780 1.049
S 1.067 0.396 -0.857
C -0.336 0.105 0.143
C -1.418 -0.566 -0.259
S -1.507 -1.365 -1.836
C -2.755 -0.271 -2.528
O -2.166 -2.673 -1.621
H 2.388 -0.610 3.497
H 1.875 1.145 3.199
H 2.745 -0.952 1.135
H 3.132 1.173 -0.145
H -0.300 0.552 1.129
H -2.277 -0.714 0.386
H -3.635 -0.300 -1.889
H -2.995 -0.654 -3.517
H -2.348 0.737 -2.596

C=C[C@H](Br)S/C=C\[S@@](C)=O, C6H9BrOS2:

Rotational constants (GHz): 1.402, 0.286, 0.254

19
C=C[C@H](Br)S/C=C\[S@@](C)=O
C -1.988 -1.684 -3.301
C -1.225 -0.664 -2.915
C -1.414 0.022 -1.609
Br -1.962 1.888 -1.945
S 0.117 -0.083 -0.673
C -0.388 0.676 0.817
C 0.250 0.535 1.983
S 1.621 -0.564 2.200
C 2.854 0.727 2.420
O 1.447 -1.208 3.521
H -1.827 -2.171 -4.251
H -2.791 -2.053 -2.678
H -0.425 -0.290 -3.541
H -2.235 -0.405 -1.042
H -1.239 1.341 0.733
H -0.078 1.045 2.882
H 3.795 0.228 2.634
H 2.930 1.310 1.503
H 2.558 1.350 3.261

CN/C=C/c1cccc(/N=C/c2cnno2)c1, C12H12N4O:

Rotational constants (GHz): 0.780, 0.190, 0.155

29
CN/C=C/c1cccc(/N=C/c2cnno2)c1
C -3.901 3.239 0.109
N -3.642 1.839 -0.128
C -2.375 1.338 0.050
C -1.259 2.068 0.242
C 0.087 1.505 0.342
C 1.118 2.292 0.868
C 2.416 1.806 0.967
C 2.721 0.520 0.545
C 1.700 -0.288 0.043
N 2.049 -1.588 -0.382
C 1.225 -2.533 -0.153
C 1.527 -3.877 -0.618
C 2.558 -4.418 -1.319
N 2.283 -5.755 -1.455
N 1.192 -6.043 -0.903
O 0.653 -4.847 -0.337
C 0.404 0.208 -0.080
H -3.342 3.843 -0.605
H -4.960 3.433 -0.037
H -3.615 3.552 1.119
H -4.385 1.211 0.117
H -2.323 0.259 -0.007
H -1.334 3.142 0.351
H 0.896 3.300 1.192
H 3.197 2.438 1.367
H 3.725 0.127 0.598
H 0.291 -2.402 0.395
H 3.442 -3.961 -1.718
H -0.347 -0.404 -0.562

CN/C=C\c1cccc(/N=C\c2cnno2)c1, C12H12N4O:

Rotational constants (GHz): 0.548, 0.437, 0.290

29
CN/C=C\c1cccc(/N=C\c2cnno2)c1
C -1.405 1.925 2.677
N -0.348 1.611 1.730
C 0.046 2.616 0.868
C 0.594 2.487 -0.357
C 0.852 1.225 -1.054
C 0.679 1.144 -2.442
C 0.891 -0.050 -3.116
C 1.280 -1.196 -2.428
C 1.451 -1.126 -1.050
N 1.866 -2.276 -0.338
C 1.027 -2.881 0.405
C -0.395 -2.566 0.582
C -1.321 -1.765 -0.017
N -2.514 -1.986 0.628
N -2.371 -2.836 1.544
O -1.014 -3.251 1.554
C 1.265 0.076 -0.371
H -1.525 1.094 3.366
H -2.366 2.126 2.197
H -1.116 2.802 3.254
H -0.462 0.713 1.285
H -0.106 3.612 1.265
H 0.817 3.400 -0.890
H 0.370 2.026 -2.987
H 0.751 -0.095 -4.187
H 1.449 -2.131 -2.943
H 1.371 -3.738 0.973
H -1.233 -1.077 -0.836
H 1.467 0.115 0.691